Calculated reaction energies (isolated molecules, 298.15 K, machine-learned potential, ±0.8 kcal/mol)

reaction: type; reaction enthalpy (kcal/mol); Gibbs energy of reaction (kcal/mol); log10 K
NC(=O)Nc1ccc(N)cc1 + O[N+](=O)[O-] ⇌ NC(=O)Nc1ccc(N)cc1[N+](=O)[O-] + O: nitration of the aromatic ring with nitric acid; -31.2; -29.3; 21.5
CC(C)c1cscc1O + ClCl ⇌ CC(C)c1c(O)csc1Cl + Cl: chlorination of the aromatic ring; -26.1; -25.7; 18.9
Cc1ccc2cccc(Cc3ccccc3)c2c1 + C ⇌ Cc1ccc2cccc(C)c2c1 + Cc1ccccc1: exchange of groups with methane; 3.0; -0.5; 0.4